**Computed geometry (isolated molecules, Å, at the energy minimum)**

NC(=O)C/C(O)=C\Br, C4H6BrNO2:

14
C4H6BrNO2
C 1.73 -0.43 1.44
H 1.03 1.64 -0.72
H -0.35 -1.39 0.08
N -2.29 0.13 -0.53
C 0.06 -0.53 -0.44
H 2.56 0.04 1.94
H -3.02 0.79 -0.70
H 0.44 -0.86 -1.41
O 1.73 1.21 -0.18
Br 1.16 -2.05 2.22
C 1.19 0.08 0.33
H -2.50 -0.75 -0.09
O -0.73 1.61 -1.19
C -1.01 0.51 -0.75

Rotational constants (GHz): 2.657, 0.668, 0.550

Cc1ccc(COCCCO)cc1, C11H16O2:

29
C11H16O2
H -0.45 2.00 2.08
H 4.08 0.90 -1.33
C -0.06 1.00 1.86
H -3.98 -0.96 -2.67
O 1.26 1.21 1.40
H 2.13 -0.46 2.24
H 2.43 0.29 -1.38
C -1.78 0.12 -1.41
C -3.40 -1.68 -2.09
C -2.56 -0.99 -1.06
O 2.70 2.24 -0.75
H 1.41 -0.71 0.64
C -0.94 0.31 0.85
H 3.86 -0.66 0.49
H -2.78 -2.24 -2.78
C 1.99 -0.01 1.25
C -1.70 -0.80 1.20
C -0.98 0.76 -0.47
H -0.39 1.62 -0.76
C 3.13 0.90 -0.80
H -1.81 0.49 -2.42
H 2.02 2.28 -0.07
H -4.10 -2.38 -1.62
H -3.10 -2.29 0.55
H -1.67 -1.17 2.22
H 3.90 0.96 1.20
H -0.05 0.43 2.79
C 3.31 0.28 0.58
C -2.51 -1.43 0.26

Rotational constants (GHz): 1.443, 0.414, 0.369

OB(O)/N=C\C=C\F, C3H5BFNO2:

13
C3H5BFNO2
B -0.73 -1.59 0.37
H 1.07 3.02 0.04
C 0.95 2.25 -0.70
H 0.35 0.33 -1.30
H 0.05 1.48 1.60
O -1.69 -1.55 -0.59
F 1.39 2.63 -1.91
N -0.50 -0.43 1.21
C -0.03 0.69 0.85
H -1.81 -2.41 -0.99
H 0.56 -2.69 1.32
C 0.44 1.04 -0.49
O -0.05 -2.76 0.59

Rotational constants (GHz): 4.557, 0.863, 0.814